Calculated reaction enthalpies from bond strengths (isolated molecules, 298.15 K, bond dissociation enthalpies in kJ/mol, machine-learned potential, ±2 kJ/mol):

CC(=S)c1ccc(C)cc1 + chlorine (ClCl) -> hydrogen chloride (Cl) + CC(=S)c1ccc(C)cc1Cl
Broken: H-C in CC(=S)c1ccc(C)cc1 466, Cl-Cl in chlorine (ClCl) 242
Formed: H-Cl in hydrogen chloride (Cl) 431, C-Cl in CC(=S)c1ccc(C)cc1Cl 382
ΔH = 708 - 813 = -105 kJ/mol

CC(=S)c1ccco1 + hydrogen sulfide (S) -> CC(=S)c1cc(S)co1 + hydrogen ([H][H])
Broken: C-H in CC(=S)c1ccco1 503, S-H in hydrogen sulfide (S) 380
Formed: C-S in CC(=S)c1cc(S)co1 388, H-H in hydrogen ([H][H]) 435
ΔH = 883 - 823 = 60 kJ/mol

CC(C)(C)C(=S)CCN + hydrogen chloride (Cl) -> CC(C)(C)C(=S)CC(N)Cl + hydrogen ([H][H])
Broken: C-H in CC(C)(C)C(=S)CCN 372, Cl-H in hydrogen chloride (Cl) 431
Formed: C-Cl in CC(C)(C)C(=S)CC(N)Cl 330, H-H in hydrogen ([H][H]) 435
ΔH = 803 - 765 = 38 kJ/mol